## Bond dissociation enthalpies, computed (isolated molecules, 298.15 K, some bonds left out, from a machine-learned potential, ±0.02 eV)

### O=[N+]([O-])C1(OCc2ncno2)CCCC1

bond: radicals formed | bond dissociation enthalpy (eV)
- C-O: O=[N+]([O-])[C]1CCCC1 + [O]Cc1ncno1 | 3.568
- C-O: [O]C1([N+](=O)[O-])CCCC1 + [CH2]c1ncno1 | 3.102
- C-C: [CH2]OC1([N+](=O)[O-])CCCC1 + [c]1ncno1 | 4.698
- C-H: O=[N+]([O-])C1(O[CH]c2ncno2)CCCC1 + [H] (hydrogen atom) | 3.825
- C-H: O=[N+]([O-])C1(OCc2n[c]no2)CCCC1 + [H] (hydrogen atom) | 5.164
- C-H: O=[N+]([O-])C1(OCc2ncno2)[CH]CCC1 + [H] (hydrogen atom) | 4.238
- C-H: O=[N+]([O-])C1(OCc2ncno2)C[CH]CC1 + [H] (hydrogen atom) | 4.219

### O=[N+]([O-])C1(S)CNCS1

- C-S: O=[N+]([O-])[C]1CNCS1 + [SH] (sulfanyl radical) | 2.615
- S-H: O=[N+]([O-])C1([S])CNCS1 + [H] (hydrogen atom) | 3.677
- C-H: O=[N+]([O-])C1(S)[CH]NCS1 + [H] (hydrogen atom) | 4.107
- N-H: O=[N+]([O-])C1(S)C[N]CS1 + [H] (hydrogen atom) | 4.194
- C-H: O=[N+]([O-])C1(S)CN[CH]S1 + [H] (hydrogen atom) | 4.023